## Computed electron affinities of radicals (isolated molecules, 298.15 K, from a machine-learned potential, ±1.8 kJ/mol)

radical,anion,electron affinity (kJ/mol)
[O]CC(Br)CF,[O-]CC(Br)CF,254.3
CC1CC(C[NH])CO1,CC1CC(C[NH-])CO1,92.5